**Proton affinities (computed, isolated molecules, 298.15 K, machine-learned potential, ±0.4 kcal/mol)**

CC(=O)C(C)O:

ion formed: atom; proton affinity (kcal/mol)
CC(=[OH+])C(C)O: O; 199.7

CC(=O)C(O)CC=O:

CC(=[OH+])C(O)CC=O: O; 205.4
CC(=O)C([OH2+])CC=O: O; 199.1

CC(=O)C(O)CCCl:

CC(=[OH+])C(O)CCCl: O; 199.6
CC(=O)C([OH2+])CCCl: O; 196.7

CC(=O)C(O)CO:

CC(=[OH+])C(O)CO: O; 199.8
CC(=O)C([OH2+])CO: O; 195.0

CC(=O)CC(C)O:

CC(=[OH+])CC(C)O: O; 208.3

CC(=O)CC(O)B(O)O:

CC(=[OH+])CC(O)B(O)O: O; 207.7
CC(=O)CC(O)B(O)[OH2+]: O; 190.9